## Enthalpies of homolysis (computed, isolated molecules, 298.15 K, ±0.02 eV)

### CS(=O)(=O)c1ccc([N+](=O)[O-])cc1CN

| bond | radicals formed | enthalpy of homolysis (eV) |
| --- | --- | --- |
| C-S | [CH3] + NCc1cc([N+](=O)[O-])ccc1[S](=O)=O | 3.133 |
| C-S | C[S](=O)=O + NCc1[c]ccc([N+](=O)[O-])c1 | 3.504 |
| C-C | CS(=O)(=O)c1[c]cc([N+](=O)[O-])cc1 + [CH2]N | 4.237 |
| C-N | [CH2]c1cc([N+](=O)[O-])ccc1S(C)(=O)=O + [NH2] | 3.223 |
| C-H | [CH2]S(=O)(=O)c1ccc([N+](=O)[O-])cc1CN + [H] | 4.514 |
| C-H | CS(=O)(=O)c1[c]cc([N+](=O)[O-])cc1CN + [H] | 4.975 |
| C-H | CS(=O)(=O)c1c[c]c([N+](=O)[O-])cc1CN + [H] | 5.042 |
| C-H | CS(=O)(=O)c1ccc([N+](=O)[O-])[c]c1CN + [H] | 5.005 |
| C-H | CS(=O)(=O)c1ccc([N+](=O)[O-])cc1[CH]N + [H] | 3.320 |
| N-H | CS(=O)(=O)c1ccc([N+](=O)[O-])cc1C[NH] + [H] | 4.368 |
| C-N | CS(=O)(=O)c1cc[c]cc1CN + O=[N+][O-] | 3.098 |

### CCC1CC(Cl)OC1=O

| bond | radicals formed | enthalpy of homolysis (eV) |
| --- | --- | --- |
| C-C | [CH3] + [CH2]C1CC(Cl)OC1=O | 3.930 |
| C-C | [CH2]C + O=C1[CH]CC(Cl)O1 | 3.701 |
| C-Cl | CCC1C[CH]OC1=O + [Cl] | 3.625 |
| C-H | [CH2]CC1CC(Cl)OC1=O + [H] | 4.407 |
| C-H | C[CH]C1CC(Cl)OC1=O + [H] | 4.323 |
| C-H | CC[C]1CC(Cl)OC1=O + [H] | 3.987 |
| C-H | CCC1[CH]C(Cl)OC1=O + [H] | 4.312 |
| C-H | CCC1C[C](Cl)OC1=O + [H] | 4.240 |

### C#CC(C)(C)CC(=O)O

| bond | radicals formed | enthalpy of homolysis (eV) |
| --- | --- | --- |
| C-C | [C]#C + C[C](C)CC(=O)O | 5.232 |
| C-C | C#C[C](C)CC(=O)O + [CH3] | 3.327 |
| C-C | C#C[C](C)C + [CH2]C(=O)O | 3.101 |
| C-C | C#CC([CH2])(C)C + O=[C]O | 4.034 |
| C-O | C#CC(C)(C)C[C]=O + [OH] | 4.722 |
| C-H | [C]#CC(C)(C)CC(=O)O + [H] | 5.776 |
| C-H | C#CC([CH2])(C)CC(=O)O + [H] | 4.471 |
| C-H | C#CC(C)(C)[CH]C(=O)O + [H] | 4.138 |
| O-H | C#CC(C)(C)CC([O])=O + [H] | 4.745 |